Proton affinities of CP(C)C1CCCC1F, calculated (gas phase, 298.15 K, ±0.02 eV)

| ion formed | atom | proton affinity (eV) |
| --- | --- | --- |
| C[PH+](C)C1CCCC1F | P | 10.046 |